## Calculated bond lengths and angles (isolated molecules, atoms numbered as in the SMILES, hydrogens last)

### CC(=O)O[C@H](CC(N)=O)c1ccco1

bond	length (Å)
C1-C2	1.499
C2=O3	1.202
C2-O4	1.351
O4-C5	1.448
C5-C6	1.513
C6-C7	1.517
C7-N8	1.358
C7=O9	1.215
C5-C10	1.484
C10:C11	1.356
C11:C12	1.431
C12:C13	1.355
C13:O14	1.359
O14:C10	1.367

angle	value (degrees)
C1-C2-O3	125.7
C1-C2-O4	110.6
O3-C2-O4	123.7
C2-O4-C5	115.3
O4-C5-C6	105.4
O4-C5-C10	110.7
C6-C5-C10	113.0
C5-C6-C7	110.3
C6-C7-N8	115.2
C6-C7-O9	122.2
N8-C7-O9	122.6
C5-C10-C11	132.5
C5-C10-O14	117.2
C11-C10-O14	110.2

### CC(=O)O[C@H](CC1CC1)C(F)(F)F

bond	length (Å)
C1-C2	1.496
C2=O3	1.201
C2-O4	1.356
O4-C5	1.425
C5-C6	1.518
C6-C7	1.505
C7-C8	1.503
C8-C9	1.504
C5-C10	1.516
C10-F11	1.333
C10-F12	1.338
C10-F13	1.335
C9-C7	1.500

angle	value (degrees)
C1-C2-O3	125.9
C1-C2-O4	110.3
O3-C2-O4	123.8
C2-O4-C5	116.3
O4-C5-C6	110.5
O4-C5-C10	105.8
C6-C5-C10	112.5
C5-C6-C7	111.9
C6-C7-C8	119.5
C6-C7-C9	118.9
C8-C7-C9	60.1
C7-C8-C9	59.8
C8-C9-C7	60.0
C5-C10-F11	111.4

### CC(=O)O[C@H](CC1CC1)c1ccc(N)cc1

bond	length (Å)
C1-C2	1.500
C2=O3	1.206
C2-O4	1.344
O4-C5	1.449
C5-C6	1.523
C6-C7	1.504
C7-C8	1.504
C8-C9	1.505
C5-C10	1.499
C10:C11	1.391
C11:C12	1.390
C12:C13	1.394
C13-N14	1.397
C13:C15	1.398
C15:C16	1.386
C9-C7	1.500
C16:C10	1.395

angle	value (degrees)
C1-C2-O3	125.2
C1-C2-O4	110.8
O3-C2-O4	124.0
C2-O4-C5	115.8
O4-C5-C6	109.0
O4-C5-C10	107.4
C6-C5-C10	113.1
C5-C6-C7	111.6
C6-C7-C8	118.3
C6-C7-C9	119.2
C8-C7-C9	60.2
C7-C8-C9	59.8
C8-C9-C7	60.0
C5-C10-C11	120.6